# Conformers, calculated (gas phase, atoms numbered as in the SMILES, hydrogens last, machine-learned potential, ±0.1 kcal/mol)

## CN(CC(=O)[C@@H]1CCCNC1)[C@]1(CCO)CCCSC1

conformer  shape                                                                                                                                                        energy above the lowest (kcal/mol)
1          C1-N2-C3-C4 74°; N2-C3-C4-O5 9°; C3-C4-C6-C7 -146°; C1-N2-C12-C13 -168°; N2-C12-C13-C14 46°; C4 on C6 equatorial; N2 on C12 equatorial; C13 on C12 axial     0.00
2          C1-N2-C3-C4 66°; N2-C3-C4-O5 -141°; C3-C4-C6-C7 -174°; C1-N2-C12-C13 170°; N2-C12-C13-C14 -90°; C4 on C6 equatorial; N2 on C12 equatorial; C13 on C12 axial  2.41
3          C1-N2-C3-C4 -61°; N2-C3-C4-O5 7°; C3-C4-C6-C7 84°; C1-N2-C12-C13 92°; N2-C12-C13-C14 -72°; C4 on C6 equatorial; N2 on C12 equatorial; C13 on C12 axial       3.43
4          C1-N2-C3-C4 -71°; N2-C3-C4-O5 7°; C3-C4-C6-C7 86°; C1-N2-C12-C13 -71°; N2-C12-C13-C14 -47°; C4 on C6 equatorial; N2 on C12 equatorial; C13 on C12 axial      3.56
5          C1-N2-C3-C4 132°; N2-C3-C4-O5 -8°; C3-C4-C6-C7 43°; C1-N2-C12-C13 47°; N2-C12-C13-C14 60°; C4 on C6 equatorial; N2 on C12 equatorial; C13 on C12 axial       4.10

## CS[C@@]1(C(=O)N[C@@H]2CC[C@@H](NO)C2)Cc2ncsc21

conformer  shape                                                                                        energy above the lowest (kcal/mol)
1          C1-S2-C3-C4 66°; S2-C3-C4-O5 -144°; C3-C4-N6-C7 175°; C4-N6-C7-C8 -74°; C9-C10-N11-O12 -78°  0.00
2          C1-S2-C3-C4 -58°; S2-C3-C4-O5 138°; C3-C4-N6-C7 180°; C4-N6-C7-C8 -78°; C9-C10-N11-O12 54°   0.56
3          C1-S2-C3-C4 -61°; S2-C3-C4-O5 82°; C3-C4-N6-C7 175°; C4-N6-C7-C8 57°; C9-C10-N11-O12 -173°   0.59
4          C1-S2-C3-C4 -59°; S2-C3-C4-O5 140°; C3-C4-N6-C7 -176°; C4-N6-C7-C8 65°; C9-C10-N11-O12 -74°  0.89
5          C1-S2-C3-C4 -60°; S2-C3-C4-O5 143°; C3-C4-N6-C7 -177°; C4-N6-C7-C8 65°; C9-C10-N11-O12 173°  1.19